Calculated positions (Å) and forces (kJ/mol/Å, ±0.9), a distorted molecule. Atoms in the order of the SMILES, hydrogens last

C=CCNC(=O)[C@@H](N)O

Energy above the relaxed shape: 804.8 kJ/mol

atom x y z Fx Fy Fz
C1 -1.733 -2.868 0.037 166.8 185.8 55.1
C2 -0.987 -1.796 0.528 279.8 -969.5 -1667.6
C3 0.384 -1.608 -0.211 -315.8 -410.9 126.4
N4 0.329 -0.290 -0.435 197.8 639.6 -201.2
C5 0.843 0.574 0.435 473.6 201.2 452.8
O6 1.558 0.297 1.619 -414.9 93.7 -576.2
C7 0.921 2.248 0.031 90.8 -176.2 -557.3
N8 -0.157 2.534 -0.889 -184.3 -1482.7 1381.7
O9 0.878 2.946 1.190 -644.7 1090.2 -976.3
H10 -2.573 -3.297 0.464 -169.5 7.1 146.9
H11 -1.519 -3.524 -0.776 91.1 35.2 -101.4
H12 -1.181 -1.589 1.330 -308.5 517.7 1473.8
H13 0.433 -2.269 -1.118 -16.1 92.7 79.2
H14 1.123 -1.908 0.488 108.8 13.4 39.4
H15 0.159 0.161 -1.365 -19.6 -69.7 124.1
H16 1.892 2.421 -0.896 -168.3 -55.0 333.3
H17 -0.183 3.158 -1.405 -5.5 1332.0 -1020.6
H18 -0.979 2.428 -0.199 89.9 81.1 -227.8
H19 1.221 2.390 1.626 748.5 -1125.7 1115.9